Distorted molecules, computed positions (Å) and forces (eV/Å, ±0.009). Atoms in the order of the SMILES, hydrogens last

# C=C[C@H](O/C=C\C#N)C(C)C

Energy above the relaxed shape: 1.818 eV

atom,x (Å),y (Å),z (Å),Fx (eV/Å),Fy (eV/Å),Fz (eV/Å)
C1,-0.519,-2.184,1.647,-2.290,-1.997,1.908
C2,0.287,-1.422,0.949,-1.306,1.583,-0.587
C3,-0.212,-0.106,0.297,8.357,-1.867,0.315
O4,0.036,-0.206,-1.092,0.546,0.200,-0.245
C5,-0.687,-1.119,-1.701,-1.118,0.167,-1.535
C6,-0.692,-1.282,-3.023,0.480,-0.534,-3.189
C7,0.303,-0.610,-3.928,-8.652,-5.335,7.342
N8,1.085,-0.147,-4.524,7.315,4.453,-5.822
C9,0.648,1.081,0.770,1.828,-0.837,0.018
C10,0.498,1.309,2.288,1.533,2.403,-1.474
C11,0.250,2.315,0.013,2.084,1.303,-1.169
H12,-1.622,-1.929,1.840,1.797,-0.226,-0.373
H13,-0.202,-3.168,2.129,-0.306,1.526,-0.811
H14,1.269,-1.756,0.784,1.276,0.040,-0.344
H15,-1.154,-0.030,0.439,-6.569,0.950,1.235
H16,-1.485,-1.626,-1.211,-0.183,-0.329,0.985
H17,-1.429,-1.992,-3.556,1.418,1.269,1.233
H18,1.796,0.793,0.524,-2.606,0.630,0.473
H19,-0.533,1.484,2.475,-0.840,0.465,0.528
H20,1.170,2.195,2.621,-1.407,-1.294,-0.597
H21,0.816,0.488,2.827,0.564,-1.808,1.153
H22,0.439,2.243,-1.077,-0.046,-0.256,0.598
H23,-0.784,2.542,0.100,-0.929,0.317,0.462
H24,0.892,3.191,0.333,-0.946,-0.826,-0.104

# CC(=O)O/C=C\[C@H](O)CCO

Energy above the relaxed shape: 0.391 eV

atom,x (Å),y (Å),z (Å),Fx (eV/Å),Fy (eV/Å),Fz (eV/Å)
C1,-1.428,-2.720,-1.881,-1.315,-1.395,-0.636
C2,-0.094,-2.204,-2.124,3.470,0.251,-0.913
O3,0.778,-2.650,-2.878,-2.227,1.009,1.697
O4,0.120,-1.083,-1.315,-1.185,-1.235,-0.644
C5,1.324,-0.473,-1.406,1.800,-1.306,-1.512
C6,1.566,0.634,-0.754,-0.276,1.144,0.839
C7,0.518,1.311,0.111,2.017,-0.014,0.071
O8,0.936,2.651,0.212,-0.508,0.960,0.549
C9,0.459,0.665,1.468,0.897,-1.102,1.628
C10,-0.728,1.112,2.307,-0.636,0.075,-0.174
O11,-0.592,2.517,2.591,1.635,-0.865,-1.196
H12,-2.165,-1.981,-2.153,-0.220,0.331,0.067
H13,-1.587,-3.011,-0.855,0.127,0.226,0.435
H14,-1.628,-3.619,-2.482,0.308,0.406,0.061
H15,2.068,-0.999,-2.047,-0.736,0.519,0.639
H16,2.554,1.082,-0.804,-0.274,-0.034,0.001
H17,-0.432,1.238,-0.361,-1.020,-0.090,-0.472
H18,0.425,3.061,0.940,0.409,-0.350,-0.566
H19,0.405,-0.443,1.346,-0.195,0.718,0.039
H20,1.428,0.825,2.070,-1.322,0.067,-1.043
H21,-1.684,0.894,1.760,0.716,0.355,0.293
H22,-0.782,0.576,3.253,0.146,-0.174,0.016
H23,-1.355,2.848,2.997,-1.611,0.503,0.821

# CC(=O)OC[C@H](OC(C)=O)B(O)O

Energy above the relaxed shape: 1.366 eV

atom,x (Å),y (Å),z (Å),Fx (eV/Å),Fy (eV/Å),Fz (eV/Å)
C1,1.311,2.321,-2.489,-1.022,0.618,2.361
C2,0.429,2.112,-1.237,-1.120,0.124,-1.774
O3,-0.781,2.365,-1.153,2.980,-0.531,0.272
O4,1.238,1.544,-0.312,-2.254,0.658,1.470
C5,0.490,1.308,0.943,6.540,-5.646,0.281
C6,0.372,-0.315,1.101,-1.177,3.588,-1.987
O7,-0.596,-0.577,-0.045,1.202,-0.558,1.178
C8,-0.562,-1.851,-0.404,-2.992,0.482,-2.315
C9,-1.460,-2.130,-1.616,1.068,1.173,-0.866
O10,-0.037,-2.744,0.166,1.787,-1.608,1.499
B11,-0.230,-0.709,2.501,1.231,0.390,-1.571
O12,-0.346,0.190,3.465,-0.815,1.100,2.158
O13,-0.445,-1.959,2.734,-1.023,-3.648,1.378
H14,1.744,1.408,-2.760,0.513,-1.325,-0.515
H15,0.767,2.779,-3.252,-0.835,0.490,-1.188
H16,2.091,2.972,-2.160,0.664,0.459,0.023
H17,1.146,1.558,1.783,-0.214,0.654,-0.366
H18,-0.398,1.710,0.955,-4.518,2.311,-0.086
H19,1.283,-0.847,0.818,0.039,0.375,0.291
H20,-1.389,-3.169,-1.954,-0.073,0.298,0.440
H21,-1.099,-1.476,-2.457,-0.467,-0.542,0.702
H22,-2.478,-1.822,-1.392,0.003,-0.134,-0.002
H23,-0.690,-0.178,4.315,0.512,0.397,-1.244
H24,-0.252,-2.664,2.096,-0.028,0.871,-0.141

# N#Cc1ccc(CC(O)(C#N)C#N)cc1

Energy above the relaxed shape: 0.293 eV

atom,x (Å),y (Å),z (Å),Fx (eV/Å),Fy (eV/Å),Fz (eV/Å)
N1,-4.067,0.245,-3.340,-1.317,0.104,-1.307
C2,-3.289,0.101,-2.517,0.879,0.281,0.902
C3,-2.287,-0.005,-1.516,0.297,-0.877,-0.223
C4,-2.069,0.996,-0.596,-0.641,1.307,0.397
C5,-1.119,0.867,0.402,-0.193,0.439,0.118
C6,-0.361,-0.274,0.468,1.372,-1.122,-0.011
C7,0.730,-0.422,1.528,-0.374,0.058,-0.912
C8,2.105,0.122,1.093,0.055,1.284,-0.302
O9,2.991,-0.029,2.162,-3.466,-1.331,1.213
C10,2.606,-0.558,-0.111,-0.051,-0.614,-0.254
N11,2.981,-1.177,-1.014,0.009,0.158,0.081
C12,1.993,1.589,0.738,-0.176,-0.163,0.341
N13,1.896,2.733,0.579,0.059,-0.378,-0.036
C14,-0.528,-1.282,-0.491,-0.204,-0.502,-0.066
C15,-1.516,-1.162,-1.485,1.396,0.629,1.846
H16,-2.677,1.901,-0.650,0.193,-0.289,0.022
H17,-0.948,1.643,1.140,-0.207,0.074,-0.199
H18,0.881,-1.463,1.783,0.006,-0.168,0.123
H19,0.415,0.128,2.394,0.140,0.209,0.590
H20,3.833,0.233,1.958,3.186,1.087,-1.018
H21,0.096,-2.198,-0.419,-0.535,0.755,-0.215
H22,-1.610,-1.942,-2.170,-0.428,-0.944,-1.090

# COc1ccc(C(=C=O)CC(C)(C)C)cc1

Energy above the relaxed shape: 7.264 eV

atom,x (Å),y (Å),z (Å),Fx (eV/Å),Fy (eV/Å),Fz (eV/Å)
C1,-0.626,-3.547,-3.841,6.665,-1.930,-4.189
O2,-1.435,-3.095,-2.938,-5.172,-9.638,-3.928
C3,-1.287,-2.101,-2.327,3.324,12.174,6.531
C4,-2.284,-1.722,-1.393,0.369,2.225,1.812
C5,-2.200,-0.563,-0.431,7.008,-4.113,-9.943
C6,-1.051,0.230,-0.675,0.260,1.166,3.378
C7,-0.720,1.352,0.288,-10.722,0.259,-0.421
C8,-1.992,2.046,0.636,2.074,-1.420,0.139
O9,-3.015,2.485,1.063,2.219,-0.918,-1.066
C10,0.433,1.988,0.667,1.900,2.050,1.566
C11,1.158,1.413,1.804,-1.270,-4.267,3.659
C12,1.397,-0.212,1.667,-1.976,0.556,3.647
C13,2.499,1.981,2.055,-6.019,3.841,6.100
C14,0.156,1.551,3.024,3.088,-2.067,2.924
C15,-0.024,-0.117,-1.494,4.029,-1.243,-3.886
C16,-0.095,-1.235,-2.449,-3.008,0.359,3.109
H17,0.404,-3.886,-3.459,-1.282,0.351,0.360
H18,-0.808,-4.366,-4.565,-1.697,0.017,1.291
H19,-0.261,-2.827,-4.574,-0.447,0.951,0.094
H20,-3.128,-2.381,-1.395,-0.475,-0.176,0.363
H21,-2.900,-0.502,0.182,-5.707,1.227,5.490
H22,1.060,1.896,-0.103,2.817,0.276,-3.436
H23,0.260,3.045,0.821,0.172,0.342,0.170
H24,0.375,-0.767,1.588,1.980,0.879,-0.104
H25,2.021,-0.337,0.860,1.192,-0.815,-2.114
H26,1.991,-0.657,2.631,-1.559,1.335,-2.163
H27,2.905,1.756,2.977,0.948,-1.916,1.764
H28,3.111,1.906,1.362,5.657,-0.759,-6.519
H29,2.388,3.047,2.372,-0.127,0.047,-1.191
H30,-0.764,0.931,2.947,0.413,1.171,-0.311
H31,0.666,1.071,4.061,-0.953,0.945,-2.688
H32,0.138,2.586,3.333,-1.059,0.418,-0.231
H33,1.095,0.495,-1.521,-3.663,-1.602,0.181
H34,0.663,-1.578,-3.095,1.022,0.270,-0.388

# C[S@](=O)[C@H]1C(=O)NC(=O)[C@H]1F

Energy above the relaxed shape: 1.037 eV

atom,x (Å),y (Å),z (Å),Fx (eV/Å),Fy (eV/Å),Fz (eV/Å)
C1,1.593,-1.085,-1.671,-1.495,2.301,-0.708
S2,-0.014,-1.376,-0.936,0.353,0.582,0.888
O3,-1.022,-0.557,-1.624,-0.313,-0.007,-0.603
C4,0.300,-0.370,0.589,2.127,-0.418,1.279
C5,0.413,1.092,0.256,3.397,2.224,-2.912
O6,1.421,1.659,-0.273,-2.901,-1.787,1.861
N7,-0.776,1.735,0.447,0.857,-2.074,0.677
C8,-1.723,0.952,1.028,2.315,-2.589,1.029
O9,-2.839,1.228,1.235,-2.487,0.450,0.382
C10,-0.912,-0.432,1.492,2.252,5.821,0.900
F11,-1.603,-1.464,1.393,-3.445,-4.759,-0.593
H12,2.315,-1.594,-1.127,1.423,-0.551,1.161
H13,1.740,0.021,-1.838,0.087,-1.232,0.529
H14,1.502,-1.548,-2.610,-0.054,-0.639,-1.364
H15,1.285,-0.688,1.114,-1.614,0.274,-1.020
H16,-0.978,2.634,0.152,-0.137,1.987,-0.744
H17,-0.570,-0.328,2.557,-0.365,0.419,-0.761